**Calculated addition of bromine to the C=C bond with BrBr by substituent (isolated molecules, 298.15 K, ±3 kJ/mol)**

substituent: molecule | product | reaction enthalpy (kJ/mol)
silyl: N#CC1=CC1[SiH3] | N#CC1(Br)C([SiH3])C1Br | -195
dimethylphosphino: CP(C)C1C=C1C#N | CP(C)C1C(Br)C1(Br)C#N | -190
H: N#CC1=CC1 | N#CC1(Br)CC1Br | -183
cyclopropyl: N#CC1=CC1C1CC1 | N#CC1(Br)C(Br)C1C1CC1 | -182
2-thienyl: N#CC1=CC1c1cccs1 | N#CC1(Br)C(Br)C1c1cccs1 | -178
phenyl: N#CC1=CC1c1ccccc1 | N#CC1(Br)C(Br)C1c1ccccc1 | -177